**Conformers, computed (isolated molecules, atoms numbered as in the SMILES, hydrogens last, machine-learned potential, ±0.004 eV)**

**Nc1cc(S(=O)(=O)[C@]2(Sc3nnns3)C[C@@H]2C=O)cnn1**

conformer	shape	relative energy (eV)
1	H22-N1-C2-C3 165°; C3-C4-S5-O6 31°; C4-S5-C8-S9 -63°; S5-C8-S9-C10 91°; C8-S9-C10-N11 14°	0.000
2	H22-N1-C2-C3 168°; C3-C4-S5-O6 23°; C4-S5-C8-S9 -64°; S5-C8-S9-C10 -77°; C8-S9-C10-N11 -46°	0.090
3	H22-N1-C2-C3 167°; C3-C4-S5-O6 -154°; C4-S5-C8-S9 -66°; S5-C8-S9-C10 93°; C8-S9-C10-N11 5°	0.111
4	H22-N1-C2-C3 29°; C3-C4-S5-O6 -136°; C4-S5-C8-S9 -56°; S5-C8-S9-C10 -76°; C8-S9-C10-N11 -48°	0.154
5	H22-N1-C2-C3 -165°; C3-C4-S5-O6 41°; C4-S5-C8-S9 141°; S5-C8-S9-C10 -79°; C8-S9-C10-N11 -11°	0.170

**C=C(N)CO/C=C\c1ccc(F)cc1**

conformer	shape	relative energy (eV)
1	C1-C2-N3-H17 -20°; C1-C2-C4-O5 133°; C2-C4-O5-C6 -70°; C4-O5-C6-C7 171°; C6-C7-C8-C9 3°	0.000
2	C1-C2-N3-H17 20°; C1-C2-C4-O5 -132°; C2-C4-O5-C6 67°; C4-O5-C6-C7 179°; C6-C7-C8-C9 179°	0.003
3	C1-C2-N3-H17 18°; C1-C2-C4-O5 -130°; C2-C4-O5-C6 -167°; C4-O5-C6-C7 -172°; C6-C7-C8-C9 -176°	0.041
4	C1-C2-N3-H17 19°; C1-C2-C4-O5 -132°; C2-C4-O5-C6 -168°; C4-O5-C6-C7 -180°; C6-C7-C8-C9 9°	0.043

**O=[N+]([O-])c1cccc(/C=C/Oc2ccccc2)c1**

conformer	shape	relative energy (eV)
1	O1-N2-C4-C5 178°; C7-C8-C9-C10 -165°; C9-C10-O11-C12 160°; C10-O11-C12-C13 -30°	0.000
2	O1-N2-C4-C5 179°; C7-C8-C9-C10 -21°; C9-C10-O11-C12 152°; C10-O11-C12-C13 152°	0.002
3	O1-N2-C4-C5 0°; C7-C8-C9-C10 -1°; C9-C10-O11-C12 156°; C10-O11-C12-C13 -30°	0.008
4	O1-N2-C4-C5 178°; C7-C8-C9-C10 -18°; C9-C10-O11-C12 -158°; C10-O11-C12-C13 30°	0.014
5	O1-N2-C4-C5 -2°; C7-C8-C9-C10 164°; C9-C10-O11-C12 0°; C10-O11-C12-C13 -89°	0.015

**O=[N+]([O-])c1cccc(/C=C\Oc2ccccc2)c1**

conformer	shape	relative energy (eV)
1	O1-N2-C4-C5 -2°; C7-C8-C9-C10 176°; C9-C10-O11-C12 -160°; C10-O11-C12-C13 -150°	0.000
2	O1-N2-C4-C5 3°; C7-C8-C9-C10 -3°; C9-C10-O11-C12 -159°; C10-O11-C12-C13 -148°	0.002
3	O1-N2-C4-C5 1°; C7-C8-C9-C10 2°; C9-C10-O11-C12 -166°; C10-O11-C12-C13 -146°	0.003

**NCCS[C@H]1CO[C@H](Sc2ccccc2)[C@H]1S**

conformer	shape	relative energy (eV)
1	H18-N1-C2-C3 175°; N1-C2-C3-S4 -180°; C2-C3-S4-C5 72°; C3-S4-C5-C6 142°; O7-C8-S9-C10 -65°	0.000
2	H18-N1-C2-C3 -173°; N1-C2-C3-S4 176°; C2-C3-S4-C5 -81°; C3-S4-C5-C6 151°; O7-C8-S9-C10 -64°	0.015
3	H18-N1-C2-C3 -170°; N1-C2-C3-S4 -59°; C2-C3-S4-C5 94°; C3-S4-C5-C6 81°; O7-C8-S9-C10 -65°	0.049
4	H18-N1-C2-C3 178°; N1-C2-C3-S4 -62°; C2-C3-S4-C5 -68°; C3-S4-C5-C6 180°; O7-C8-S9-C10 71°	0.068
5	H18-N1-C2-C3 -171°; N1-C2-C3-S4 -179°; C2-C3-S4-C5 -71°; C3-S4-C5-C6 175°; O7-C8-S9-C10 76°	0.102

**NCCS[C@H]1CO[C@@H](Sc2ccccc2)[C@H]1S**

conformer	shape	relative energy (eV)
1	H18-N1-C2-C3 74°; N1-C2-C3-S4 73°; C2-C3-S4-C5 -74°; C3-S4-C5-C6 -173°; O7-C8-S9-C10 -86°	0.000
2	H18-N1-C2-C3 -57°; N1-C2-C3-S4 65°; C2-C3-S4-C5 -170°; C3-S4-C5-C6 178°; O7-C8-S9-C10 -86°	0.033
3	H18-N1-C2-C3 -62°; N1-C2-C3-S4 69°; C2-C3-S4-C5 -163°; C3-S4-C5-C6 171°; O7-C8-S9-C10 -168°	0.040
4	H18-N1-C2-C3 58°; N1-C2-C3-S4 -66°; C2-C3-S4-C5 171°; C3-S4-C5-C6 -180°; O7-C8-S9-C10 -163°	0.053